# Reaction energies, calculated (isolated molecules, 298.15 K, machine-learned potential, ±3 kJ/mol)

reaction,type,reaction enthalpy (kJ/mol),ΔG (kJ/mol)
NC(=O)CCC[N+](=O)[O-] + C (methane) ⇌ CCCC(N)=O + C[N+](=O)[O-] (nitromethane),exchange of groups with methane,26,9
NC(=O)CCC[N+](=O)[O-] + ClCl (chlorine) ⇌ NC(=O)C(Cl)CC[N+](=O)[O-] + Cl (hydrogen chloride),chlorination of a saturated carbon,-112,-110
NC(=O)CCC[N+](=O)[O-] + 3 [H][H] (hydrogen) ⇌ NCCCC(N)=O + 2 O (water),reduction of the nitro group with hydrogen,-429,-414
NC(=O)CCC[N+](=O)[O-] + ClCl (chlorine) ⇌ NC(=O)CCC(Cl)[N+](=O)[O-] + Cl (hydrogen chloride),chlorination of a saturated carbon,-106,-105
NC(=O)CCC[N+](=O)[O-] + O (water) ⇌ N (ammonia) + O=C(O)CCC[N+](=O)[O-],hydrolysis of the C(=O)-N bond,6,5
NC(=O)CCC[N+](=O)[O-] + C (methane) ⇌ CCCC[N+](=O)[O-] + NC=O (formamide),exchange of groups with methane,41,28